Electron affinities of radicals, computed (gas phase, 298.15 K, ±0.5 kcal/mol)

radical,anion,electron affinity (kcal/mol)
CS(=O)(=O)c1ccc([NH])o1,CS(=O)(=O)c1ccc([NH-])o1,53.2
[CH2]S(=O)(=O)c1ccc(N)o1,[CH2-]S(=O)(=O)c1ccc(N)o1,53.7
[CH2]S(=O)(=O)c1ccc(Cc2ccccc2)o1,[CH2-]S(=O)(=O)c1ccc(Cc2ccccc2)o1,55.8
CS(=O)(=O)c1ccc(CC[O])o1,CS(=O)(=O)c1ccc(CC[O-])o1,58.3
[CH2]S(=O)(=O)c1ccc(CCO)o1,[CH2-]S(=O)(=O)c1ccc(CCO)o1,59.2